Calculated isomers of C12H22N2S (isolated molecules, 298.15 K, ±0.2 kcal/mol)

| isomer | relative enthalpy (kcal/mol) |
| --- | --- |
| C1CN[C@@H]2CNCC[C@@]23CCC[C@@H]3SC1 | 0.0 |
| C1CN[C@@H]2CNCC[C@]23CCC[C@H]3SC1 | 0.8 |
| C1CN[C@@H]2CNCC[C@]23CCC[C@@H]3SC1 | 2.3 |
| C1CN[C@@H]2CNCC[C@@]23CCC[C@H]3SC1 | 5.3 |